Computed bond dissociation enthalpy by substituent (gas phase, 298.15 K, ±0.03 eV)

substituent	molecule	product	bond dissociation enthalpy (eV)
methoxycarbonyl	COC(=O)c1cccc(C(=O)CSC)c1	COC(=O)c1c[c]cc(C(=O)CSC)c1 + [H]	4.901
trifluoromethyl	CSCC(=O)c1cccc(C(F)(F)F)c1	CSCC(=O)c1c[c]cc(C(F)(F)F)c1 + [H]	4.917
nitro	CSCC(=O)c1cccc([N+](=O)[O-])c1	CSCC(=O)c1c[c]cc([N+](=O)[O-])c1 + [H]	4.924
bromo	CSCC(=O)c1cccc(Br)c1	CSCC(=O)c1c[c]cc(Br)c1 + [H]	4.892
methoxy	COc1cccc(C(=O)CSC)c1	COc1c[c]cc(C(=O)CSC)c1 + [H]	4.895
acetamido	CSCC(=O)c1cccc(NC(C)=O)c1	CSCC(=O)c1c[c]cc(NC(C)=O)c1 + [H]	4.894
benzyl	CSCC(=O)c1cccc(Cc2ccccc2)c1	CSCC(=O)c1c[c]cc(Cc2ccccc2)c1 + [H]	4.878
cyclopropyl	CSCC(=O)c1cccc(C2CC2)c1	CSCC(=O)c1c[c]cc(C2CC2)c1 + [H]	4.890
dimethylamino	CSCC(=O)c1cccc(N(C)C)c1	CSCC(=O)c1c[c]cc(N(C)C)c1 + [H]	4.875
methylthio	CSCC(=O)c1cccc(SC)c1	CSCC(=O)c1c[c]cc(SC)c1 + [H]	4.894
tert-butyl	CSCC(=O)c1cccc(C(C)(C)C)c1	CSCC(=O)c1c[c]cc(C(C)(C)C)c1 + [H]	4.874
mercapto	CSCC(=O)c1cccc(S)c1	CSCC(=O)c1c[c]cc(S)c1 + [H]	4.899
carbamoyl	CSCC(=O)c1cccc(C(N)=O)c1	CSCC(=O)c1c[c]cc(C(N)=O)c1 + [H]	4.899
hydroxy	CSCC(=O)c1cccc(O)c1	CSCC(=O)c1c[c]cc(O)c1 + [H]	4.900
fluoro	CSCC(=O)c1cccc(F)c1	CSCC(=O)c1c[c]cc(F)c1 + [H]	4.909
isopropyl	CSCC(=O)c1cccc(C(C)C)c1	CSCC(=O)c1c[c]cc(C(C)C)c1 + [H]	4.878
hydroxymethyl	CSCC(=O)c1cccc(CO)c1	CSCC(=O)c1c[c]cc(CO)c1 + [H]	4.887
aminomethyl	CSCC(=O)c1cccc(CN)c1	CSCC(=O)c1c[c]cc(CN)c1 + [H]	4.881
acetoxy	CSCC(=O)c1cccc(OC(C)=O)c1	CSCC(=O)c1c[c]cc(OC(C)=O)c1 + [H]	4.898
amino	CSCC(=O)c1cccc(N)c1	CSCC(=O)c1c[c]cc(N)c1 + [H]	4.888
formyl	CSCC(=O)c1cccc(C=O)c1	CSCC(=O)c1c[c]cc(C=O)c1 + [H]	4.904
acetyl	CSCC(=O)c1cccc(C(C)=O)c1	CSCC(=O)c1c[c]cc(C(C)=O)c1 + [H]	4.898
ethyl	CCc1cccc(C(=O)CSC)c1	CCc1c[c]cc(C(=O)CSC)c1 + [H]	4.880
chloro	CSCC(=O)c1cccc(Cl)c1	CSCC(=O)c1c[c]cc(Cl)c1 + [H]	4.898
phenyl	CSCC(=O)c1cccc(-c2ccccc2)c1	CSCC(=O)c1c[c]cc(-c2ccccc2)c1 + [H]	4.885
methylsulfonyl	CSCC(=O)c1cccc(S(C)(=O)=O)c1	CSCC(=O)c1c[c]cc(S(C)(=O)=O)c1 + [H]	4.911
methyl	CSCC(=O)c1cccc(C)c1	CSCC(=O)c1c[c]cc(C)c1 + [H]	4.883
vinyl	C=Cc1cccc(C(=O)CSC)c1	C=Cc1c[c]cc(C(=O)CSC)c1 + [H]	4.890
carboxy	CSCC(=O)c1cccc(C(=O)O)c1	CSCC(=O)c1c[c]cc(C(=O)O)c1 + [H]	4.905
H	CSCC(=O)c1ccccc1	CSCC(=O)c1c[c]ccc1 + [H]	4.888
ethynyl	C#Cc1cccc(C(=O)CSC)c1	C#Cc1c[c]cc(C(=O)CSC)c1 + [H]	4.898
cyano	CSCC(=O)c1cccc(C#N)c1	CSCC(=O)c1c[c]cc(C#N)c1 + [H]	4.919